## Computed acidities (gas phase, 298.15 K, from a machine-learned potential, ±0.6 kcal/mol)

### Cc1ccc2c(C3CC3)c[nH]c2c1

ion formed	atom	deprotonation enthalpy (kcal/mol)
Cc1ccc2c(C3CC3)c[n-]c2c1	N	349.9

### OCn1cccn1

ion formed	atom	deprotonation enthalpy (kcal/mol)
[O-]Cn1cccn1	O	357.2

### CC(=O)Oc1cccc(CCN)c1

ion formed	atom	deprotonation enthalpy (kcal/mol)
[CH2-]C(=O)Oc1cccc(CCN)c1	C	359.6
CC(=O)Oc1cccc(CC[NH-])c1	N	389.7